Isomers, computed (gas phase, 298.15 K)

C12H11ClO5 (±3 kJ/mol):

isomer: ΔH relative to the lowest isomer listed (kJ/mol)
COC(=O)CC(=O)OC(=O)Cc1ccc(Cl)cc1: 50.6
O=C(O)CCC(=O)OC(=O)Cc1ccc(Cl)cc1: 0.0

C8H13BrO (±0.8 kJ/mol):

CC(=O)[C@H]1CCCC[C@H]1Br: 4.6
CC(=O)[C@H]1CCCC[C@@H]1Br: 0.0

C20H26NOP (±1.4 kJ/mol):

CP(C)/C(=N\[C@@H]1CC[C@@H](CO)CC1)c1ccc2ccccc2c1: 14.8
CP(C)/C(=N/[C@@H]1CC[C@H](CO)CC1)c1ccc2ccccc2c1: 7.6
CP(C)/C(=N/[C@@H]1CC[C@@H](CO)CC1)c1ccc2ccccc2c1: 0.0

C13H28N2O2Si (±1.2 kJ/mol):

CC(C)(C)[C@]1([Si](C)(C)C)C[C@@H](C(N)=O)CCON1: 6.7
CC(C)(C)[C@]1([Si](C)(C)C)C[C@H](C(N)=O)CCON1: 0.0

C11H20N2O (±3 kJ/mol):

O/N=C/[C@]12CCCCNC[C@@H]1CCC2: 248.6
CCO[C@H]1CN[C@@H]2C[C@H]3CNCC[C@]321: 207.8
C1CC(O[C@]23CCN[C@H]2CCCN3)C1: 174.6
O[C@H]1NCC[C@H]1/C=N/C1CCCCC1: 87.5
C1CC[C@]23OCN[C@H]2NCCC[C@H]3C1: 87.3
C=C[C@H]1CCCC[C@@](CN)(C(N)=O)C1: 55.4
O=C(NC1CCCCC1)[C@H]1CCNC1: 19.2
O=C(N[C@H]1CCCN1)C1CCCCC1: 0.0

C5H5F3O2 (±0.8 kJ/mol):

O=C(/C=C\C(F)F)OCF: 5.8
O=C(/C=C/C(F)F)OCF: 0.0